Calculated positions (Å), relaxed molecules. Atoms in the order of the SMILES, hydrogens last

## Cc1ccc(/C=N\C(=O)CO)cc1

C1: at (-0.217, -1.858, 3.381)
C2: at (0.193, -1.016, 2.209)
C3: at (-0.165, -1.392, 0.911)
C4: at (0.189, -0.625, -0.187)
C5: at (0.920, 0.557, -0.009)
C6: at (1.319, 1.457, -1.099)
N7: at (0.919, 1.503, -2.307)
C8: at (-0.055, 0.708, -2.877)
O9: at (0.178, -0.275, -3.550)
C10: at (-1.471, 1.230, -2.731)
O11: at (-2.376, 0.369, -3.362)
C12: at (1.296, 0.925, 1.284)
C13: at (0.933, 0.152, 2.379)
H14: at (0.239, -1.500, 4.302)
H15: at (-1.300, -1.839, 3.509)
H16: at (0.077, -2.897, 3.235)
H17: at (-0.723, -2.307, 0.758)
H18: at (-0.078, -0.966, -1.176)
H19: at (2.056, 2.208, -0.817)
H20: at (-1.509, 2.235, -3.159)
H21: at (-1.700, 1.314, -1.665)
H22: at (-1.831, -0.274, -3.835)
H23: at (1.875, 1.827, 1.431)
H24: at (1.231, 0.455, 3.373)

## CC#C[C@H]1CCC=C[C@@H]1CC#N

C1: at (1.614, 3.156, 2.165)
C2: at (0.922, 2.203, 1.301)
C3: at (0.348, 1.420, 0.583)
C4: at (-0.314, 0.447, -0.286)
C5: at (0.091, 0.628, -1.752)
C6: at (-0.743, -0.275, -2.651)
C7: at (-0.844, -1.665, -2.098)
C8: at (-0.496, -1.988, -0.851)
C9: at (-0.008, -0.989, 0.163)
C10: at (-0.637, -1.247, 1.538)
C11: at (-0.281, -2.560, 2.070)
N12: at (0.016, -3.607, 2.464)
H13: at (1.614, 2.811, 3.197)
H14: at (2.648, 3.281, 1.849)
H15: at (1.129, 4.129, 2.132)
H16: at (-1.397, 0.594, -0.215)
H17: at (1.150, 0.378, -1.850)
H18: at (-0.023, 1.673, -2.039)
H19: at (-1.747, 0.142, -2.775)
H20: at (-0.307, -0.311, -3.650)
H21: at (-1.214, -2.441, -2.756)
H22: at (-0.565, -3.019, -0.525)
H23: at (1.077, -1.085, 0.275)
H24: at (-1.725, -1.188, 1.467)
H25: at (-0.305, -0.485, 2.244)